Enthalpies of isomers, calculated (isolated molecules, 298.15 K):

C5H6FNO2S (±0.5 kcal/mol):

| isomer | ΔH relative to the lowest isomer listed (kcal/mol) |
| --- | --- |
| O=C1NC(=O)[C@@H](CF)[C@@H]1S | 0.0 |
| CS[C@@H]1C(=O)NC(=O)[C@H]1F | 6.6 |
| C=C[C@@H](S/C=C/F)[N+](=O)[O-] | 116.5 |
| CS(=O)(=O)c1ccc(F)[nH]1 | 37.7 |

C8H14OSi (±0.2 kcal/mol):

| isomer | ΔH relative to the lowest isomer listed (kcal/mol) |
| --- | --- |
| CC(=O)C/C(=C/[SiH3])C1CC1 | 0.5 |
| CC(=O)C/C(=C\[SiH3])C1CC1 | 0.0 |

C18H26N2O3 (±1 kcal/mol):

| isomer | ΔH relative to the lowest isomer listed (kcal/mol) |
| --- | --- |
| C[C@@H]1C[C@@H]2[C@@H](CO[C@@]3(Nc4ccccn4)CCOC3)CO[C@@H]2C1 | 35.3 |
| O=C(O[C@@]1(O)CCNC1)[C@@H]1CCC[C@@H](CCc2ccccn2)C1 | 0.0 |
| CC(=O)Cc1cccc(CN[C@@H]2CCOC[C@@H]3NCOC[C@@H]32)c1 | 41.4 |

C6H6N2O2 (±0.5 kcal/mol):

| isomer | ΔH relative to the lowest isomer listed (kcal/mol) |
| --- | --- |
| CC(=O)Oc1cncnc1 | 9.3 |
| CC(=O)c1ccnc(O)n1 | 0.0 |
| O=Cc1cnc(CO)nc1 | 19.0 |
| COc1ncc(C=O)cn1 | 19.0 |

C17H26N2 (±0.3 kcal/mol):

| isomer | ΔH relative to the lowest isomer listed (kcal/mol) |
| --- | --- |
| C(=C/[C@@H]1CCC[C@H]2CCCC[C@@H]2CC1)/c1ccn[nH]1 | 2.5 |
| C(=C/[C@@H]1CCC[C@@H]2CCCC[C@H]2CC1)/c1ccn[nH]1 | 0.0 |
| C(=C\[C@@H]1CCC[C@@H]2CCCC[C@@H]2CC1)/c1ccn[nH]1 | 2.7 |
| C(=C/[C@@H]1CCC[C@@H]2CCCC[C@@H]2CC1)/c1ccn[nH]1 | 1.6 |

C15H21BF2N2O3S (±0.3 kcal/mol):

| isomer | ΔH relative to the lowest isomer listed (kcal/mol) |
| --- | --- |
| C=C[C@@H]1C[C@](Oc2cc(B(O)O)ncn2)(SC)CCC[C@@H]1C(F)F | 2.3 |
| C=C[C@@H]1C[C@@](Oc2cc(B(O)O)ncn2)(SC)CCC[C@@H]1C(F)F | 1.4 |
| C=C[C@@H]1C[C@](Oc2cc(B(O)O)ncn2)(SC)CCC[C@H]1C(F)F | 0.0 |
| C=C[C@@H]1C[C@@](Oc2cc(B(O)O)ncn2)(SC)CCC[C@H]1C(F)F | 1.5 |

C14H17NO (±0.3 kcal/mol):

| isomer | ΔH relative to the lowest isomer listed (kcal/mol) |
| --- | --- |
| C=C[C@@H](O/C=C/c1ccc(N)cc1)C(=C)C | 1.6 |
| C=C[C@@H](O/C=C\c1ccc(N)cc1)C(=C)C | 0.0 |

C8H16N2OS (±0.5 kcal/mol):

| isomer | ΔH relative to the lowest isomer listed (kcal/mol) |
| --- | --- |
| C[S@@](=O)[C@@](N)(C#N)CC(C)(C)C | 32.2 |
| CC(=O)NCN(C)[C@@H]1CCSC1 | 10.3 |
| ON[C@@H]1C[C@H]2CCCNS[C@H]2C1 | 56.8 |
| N[C@@H]1CCC[C@@H]2SCC[C@]12NO | 39.6 |
| CS[C@@H]1CCC[C@H](NC(C)=O)N1 | 0.0 |
| C=C[C@@H](N/C=C\[S@](C)=O)N(C)C | 66.7 |